**Effects of one substituent (calculated, gas phase, 298.15 K, ±0.5 kcal/mol)**

Bond dissociation enthalpy

| substituent | molecule | product | bond dissociation enthalpy (kcal/mol) |
| --- | --- | --- | --- |
| tert-butyl | CC(C)(C)N1CC(N)CC1=O | CC(C)(C)N1[CH]C(N)CC1=O + [H] | 92.1 |
| aminomethyl | NCN1CC(N)CC1=O | NCN1[CH]C(N)CC1=O + [H] | 92.3 |
| ethyl | CCN1CC(N)CC1=O | CCN1[CH]C(N)CC1=O + [H] | 92.4 |
| isopropyl | CC(C)N1CC(N)CC1=O | CC(C)N1[CH]C(N)CC1=O + [H] | 92.4 |
| methyl | CN1CC(N)CC1=O | CN1[CH]C(N)CC1=O + [H] | 92.5 |
| dimethylamino | CN(C)N1CC(N)CC1=O | CN(C)N1[CH]C(N)CC1=O + [H] | 93.0 |
| H | NC1CNC(=O)C1 | NC1[CH]NC(=O)C1 + [H] | 93.1 |
| hydroxy | NC1CC(=O)N(O)C1 | NC1[CH]N(O)C(=O)C1 + [H] | 93.1 |
| cyclopropyl | NC1CC(=O)N(C2CC2)C1 | NC1[CH]N(C2CC2)C(=O)C1 + [H] | 93.2 |
| benzyl | NC1CC(=O)N(Cc2ccccc2)C1 | NC1[CH]N(Cc2ccccc2)C(=O)C1 + [H] | 93.2 |
| phenyl | NC1CC(=O)N(c2ccccc2)C1 | NC1[CH]N(c2ccccc2)C(=O)C1 + [H] | 93.4 |
| amino | NC1CC(=O)N(N)C1 | NC1[CH]N(N)C(=O)C1 + [H] | 93.4 |
| hydroxymethyl | NC1CC(=O)N(CO)C1 | NC1[CH]N(CO)C(=O)C1 + [H] | 93.7 |
| vinyl | C=CN1CC(N)CC1=O | C=CN1[CH]C(N)CC1=O + [H] | 93.8 |
| methoxy | CON1CC(N)CC1=O | CON1[CH]C(N)CC1=O + [H] | 94.0 |
| methylthio | CSN1CC(N)CC1=O | CSN1[CH]C(N)CC1=O + [H] | 94.2 |
| bromo | NC1CC(=O)N(Br)C1 | NC1[CH]N(Br)C(=O)C1 + [H] | 94.2 |
| mercapto | NC1CC(=O)N(S)C1 | NC1[CH]N(S)C(=O)C1 + [H] | 94.4 |
| chloro | NC1CC(=O)N(Cl)C1 | NC1[CH]N(Cl)C(=O)C1 + [H] | 94.5 |
| acetamido | CC(=O)NN1CC(N)CC1=O | CC(=O)NN1[CH]C(N)CC1=O + [H] | 94.5 |
| ethynyl | C#CN1CC(N)CC1=O | C#CN1[CH]C(N)CC1=O + [H] | 94.7 |
| acetoxy | CC(=O)ON1CC(N)CC1=O | CC(=O)ON1[CH]C(N)CC1=O + [H] | 95.2 |
| trifluoromethyl | NC1CC(=O)N(C(F)(F)F)C1 | NC1[CH]N(C(F)(F)F)C(=O)C1 + [H] | 95.5 |
| formyl | NC1CC(=O)N(C=O)C1 | NC1[CH]N(C=O)C(=O)C1 + [H] | 95.5 |
| fluoro | NC1CC(=O)N(F)C1 | NC1[CH]N(F)C(=O)C1 + [H] | 95.5 |
| methoxycarbonyl | COC(=O)N1CC(N)CC1=O | COC(=O)N1[CH]C(N)CC1=O + [H] | 95.6 |
| carbamoyl | NC(=O)N1CC(N)CC1=O | NC(=O)N1[CH]C(N)CC1=O + [H] | 95.7 |
| nitro | NC1CC(=O)N([N+](=O)[O-])C1 | NC1[CH]N([N+](=O)[O-])C(=O)C1 + [H] | 96.0 |
| acetyl | CC(=O)N1CC(N)CC1=O | CC(=O)N1[CH]C(N)CC1=O + [H] | 96.0 |
| cyano | N#CN1CC(N)CC1=O | N#CN1[CH]C(N)CC1=O + [H] | 96.1 |
| methylsulfonyl | CS(=O)(=O)N1CC(N)CC1=O | CS(=O)(=O)N1[CH]C(N)CC1=O + [H] | 96.2 |
| carboxy | NC1CC(=O)N(C(=O)O)C1 | NC1[CH]N(C(=O)O)C(=O)C1 + [H] | 96.8 |

Proton affinity

| substituent | molecule | product | proton affinity (kcal/mol) |
| --- | --- | --- | --- |
| trifluoromethoxy | OCC(CC(F)(F)F)OC(F)(F)F | [OH2+]CC(CC(F)(F)F)OC(F)(F)F | 179.5 |
| fluoro | OCC(F)CC(F)(F)F | [OH2+]CC(F)CC(F)(F)F | 182.5 |
| mercapto | OCC(S)CC(F)(F)F | [OH2+]CC(S)CC(F)(F)F | 185.0 |
| H | OCCCC(F)(F)F | [OH2+]CCCC(F)(F)F | 187.4 |
| methyl | CC(CO)CC(F)(F)F | CC(C[OH2+])CC(F)(F)F | 189.3 |
| tert-butyl | CC(C)(C)C(CO)CC(F)(F)F | CC(C)(C)C(C[OH2+])CC(F)(F)F | 192.7 |
| propargyl | C#CCC(CO)CC(F)(F)F | C#CCC(C[OH2+])CC(F)(F)F | 196.0 |